**Bond lengths and angles, calculated (gas phase, atoms numbered as in the SMILES, hydrogens last)**

C[S@@](=O)[C@H]1C=C1C(C)(C)C:

bond	length (Å)
C1-S2	1.796
S2=O3	1.487
S2-C4	1.792
C4-C5	1.502
C5=C6	1.296
C6-C7	1.483
C7-C8	1.525
C7-C9	1.531
C7-C10	1.532
C6-C4	1.498
C1-H11	1.089
C1-H12	1.089
C1-H13	1.087
C4-H14	1.091
C5-H15	1.073
C8-H16	1.090
C8-H17	1.090
C8-H18	1.090
C9-H19	1.090
C9-H20	1.090
C9-H21	1.090
C10-H22	1.090
C10-H23	1.091
C10-H24	1.090

angle	value (degrees)
C1-S2-O3	106.0
C1-S2-C4	96.3
O3-S2-C4	107.2
S2-C4-C5	120.1
S2-C4-C6	117.5
C5-C4-C6	51.2
C4-C5-C6	64.3
C5-C6-C7	153.9
C5-C6-C4	64.6
C7-C6-C4	141.5
C6-C7-C8	109.6
C6-C7-C9	108.3
C6-C7-C10	108.2
C8-C7-C9	110.7

C[S@@](=O)[C@@H]1C=C1C(F)(F)F:

bond	length (Å)
C1-S2	1.797
S2=O3	1.482
S2-C4	1.818
C4-C5	1.501
C5=C6	1.293
C6-C7	1.478
C7-F8	1.330
C7-F9	1.337
C7-F10	1.331
C6-C4	1.480
C1-H11	1.088
C1-H12	1.089
C1-H13	1.087
C4-H14	1.087
C5-H15	1.072

angle	value (degrees)
C1-S2-O3	107.0
C1-S2-C4	94.9
O3-S2-C4	104.6
S2-C4-C5	116.5
S2-C4-C6	117.4
C5-C4-C6	51.4
C4-C5-C6	63.5
C5-C6-C7	149.4
C5-C6-C4	65.1
C7-C6-C4	145.4
C6-C7-F8	111.3
C6-C7-F9	110.7
C6-C7-F10	111.1
F8-C7-F9	107.8

C[S@@](=O)[C@H]1C=C1C(F)(F)F:

bond	length (Å)
C1-S2	1.796
S2=O3	1.482
S2-C4	1.815
C4-C5	1.496
C5=C6	1.293
C6-C7	1.477
C7-F8	1.333
C7-F9	1.338
C7-F10	1.330
C6-C4	1.486
C1-H11	1.088
C1-H12	1.089
C1-H13	1.087
C4-H14	1.087
C5-H15	1.072

angle	value (degrees)
C1-S2-O3	107.2
C1-S2-C4	95.9
O3-S2-C4	105.1
S2-C4-C5	116.1
S2-C4-C6	118.8
C5-C4-C6	51.4
C4-C5-C6	63.9
C5-C6-C7	149.0
C5-C6-C4	64.7
C7-C6-C4	146.2
C6-C7-F8	111.5
C6-C7-F9	110.5
C6-C7-F10	111.5
F8-C7-F9	107.3